Reaction thermochemistry (computed, gas phase, 298.15 K, from a machine-learned potential, ±1.1 kcal/mol)

reaction: type; reaction enthalpy (kcal/mol); Gibbs energy of reaction (kcal/mol); log10 K
CS(=O)(=O)C1CCNCC(CCC2CCc3sncc3N2)C1 + methane, C → CC1CNCCC(S(C)(=O)=O)C1 + CCC1CCc2sncc2N1: exchange of groups with methane; 3.1; -1.3; 1.0